Calculated bonds broken and formed (isolated molecules, 298.15 K, bond dissociation enthalpies in kJ/mol, machine-learned potential, ±3 kJ/mol):

CS(=O)(=O)CC(=O)c1cccc(S)c1 + chlorine (ClCl) → CS(=O)(=O)C(Cl)C(=O)c1cccc(S)c1 + hydrogen chloride (Cl): ΔH -92 kJ/mol
  broken: C-H in CS(=O)(=O)CC(=O)c1cccc(S)c1 414, Cl-Cl in chlorine (ClCl) 242
  formed: C-Cl in CS(=O)(=O)C(Cl)C(=O)c1cccc(S)c1 317, H-Cl in hydrogen chloride (Cl) 431